**Calculated geometry and vibrations of NC[C@H]1C[C@H](F)CO1, C5H10FNO (isolated molecules, Å, at the energy minimum)**

18
C5H10FNO
N 0.944 2.072 0.102
C 1.253 0.952 0.983
C 0.461 -0.271 0.574
C -1.050 -0.094 0.535
C -1.459 -1.139 -0.476
F -1.510 -2.385 0.150
C -0.307 -1.125 -1.464
O 0.823 -0.598 -0.774
H 1.261 1.847 -0.833
H 1.445 2.898 0.395
H 0.976 1.217 2.004
H 2.314 0.679 0.989
H 0.727 -1.108 1.228
H -1.532 -0.253 1.497
H -1.285 0.902 0.163
H -2.430 -0.976 -0.939
H -0.535 -0.483 -2.317
H -0.096 -2.134 -1.817

Frequencies (harmonic, cm-1): 45, 108, 153, 241, 260, 325, 393, 427, 618, 633, 786, 844, 862, 877, 894, 952, 988, 997, 1003, 1084, 1110, 1132, 1156, 1205, 1212, 1258, 1283, 1329, 1332, 1360, 1375, 1404, 1424, 1435, 1482, 1507, 1514, 1648, 3002, 3024, 3042, 3076, 3077, 3098, 3113, 3143, 3513, 3601
Zero-point energy: 97.7 kcal/mol
Entropy at 298.15 K (vibrations below 60 cm^-1 counted as 60): 368.4 J/(mol K)
Rotational constants (GHz): 4.330, 1.360, 1.252